# Calculated bond lengths and angles (isolated molecules, atoms numbered as in the SMILES, hydrogens last)

## CC(=O)[C@@H](Br)CC(N)=O

{"bond": "C1-C2", "length_angstrom": 1.499}
{"bond": "C2=O3", "length_angstrom": 1.209}
{"bond": "C2-C4", "length_angstrom": 1.524}
{"bond": "C4-Br5", "length_angstrom": 1.955}
{"bond": "C4-C6", "length_angstrom": 1.509}
{"bond": "C6-C7", "length_angstrom": 1.518}
{"bond": "C7-N8", "length_angstrom": 1.356}
{"bond": "C7=O9", "length_angstrom": 1.217}

{"angle": "C1-C2-O3", "value_degrees": 123.5}
{"angle": "C1-C2-C4", "value_degrees": 116.5}
{"angle": "O3-C2-C4", "value_degrees": 120.0}
{"angle": "C2-C4-Br5", "value_degrees": 106.4}
{"angle": "C2-C4-C6", "value_degrees": 112.2}
{"angle": "Br5-C4-C6", "value_degrees": 110.1}
{"angle": "C4-C6-C7", "value_degrees": 108.8}
{"angle": "C6-C7-N8", "value_degrees": 115.3}
{"angle": "C6-C7-O9", "value_degrees": 121.8}
{"angle": "N8-C7-O9", "value_degrees": 122.8}

## CC(=O)[C@@H](Br)COc1ccccc1

{"bond": "C1-C2", "length_angstrom": 1.504}
{"bond": "C2=O3", "length_angstrom": 1.208}
{"bond": "C2-C4", "length_angstrom": 1.524}
{"bond": "C4-Br5", "length_angstrom": 1.947}
{"bond": "C4-C6", "length_angstrom": 1.512}
{"bond": "C6-O7", "length_angstrom": 1.414}
{"bond": "O7-C8", "length_angstrom": 1.367}
{"bond": "C8:C9", "length_angstrom": 1.394}
{"bond": "C9:C10", "length_angstrom": 1.385}
{"bond": "C10:C11", "length_angstrom": 1.394}
{"bond": "C11:C12", "length_angstrom": 1.386}
{"bond": "C12:C13", "length_angstrom": 1.395}
{"bond": "C13:C8", "length_angstrom": 1.391}

{"angle": "C1-C2-O3", "value_degrees": 123.0}
{"angle": "C1-C2-C4", "value_degrees": 117.8}
{"angle": "O3-C2-C4", "value_degrees": 119.2}
{"angle": "C2-C4-Br5", "value_degrees": 107.8}
{"angle": "C2-C4-C6", "value_degrees": 114.1}
{"angle": "Br5-C4-C6", "value_degrees": 107.7}
{"angle": "C4-C6-O7", "value_degrees": 105.5}
{"angle": "C6-O7-C8", "value_degrees": 117.1}
{"angle": "O7-C8-C9", "value_degrees": 115.5}
{"angle": "O7-C8-C13", "value_degrees": 124.0}
{"angle": "C9-C8-C13", "value_degrees": 120.4}
{"angle": "C8-C9-C10", "value_degrees": 119.7}
{"angle": "C9-C10-C11", "value_degrees": 120.5}
{"angle": "C10-C11-C12", "value_degrees": 119.3}

## CC(=O)[C@@H](Br)C[S@](C)=O

{"bond": "C1-C2", "length_angstrom": 1.500}
{"bond": "C2=O3", "length_angstrom": 1.209}
{"bond": "C2-C4", "length_angstrom": 1.526}
{"bond": "C4-Br5", "length_angstrom": 1.956}
{"bond": "C4-C6", "length_angstrom": 1.508}
{"bond": "C6-S7", "length_angstrom": 1.819}
{"bond": "S7-C8", "length_angstrom": 1.795}
{"bond": "S7=O9", "length_angstrom": 1.485}

{"angle": "C1-C2-O3", "value_degrees": 123.4}
{"angle": "C1-C2-C4", "value_degrees": 116.5}
{"angle": "O3-C2-C4", "value_degrees": 120.0}
{"angle": "C2-C4-Br5", "value_degrees": 106.0}
{"angle": "C2-C4-C6", "value_degrees": 113.3}
{"angle": "Br5-C4-C6", "value_degrees": 109.5}
{"angle": "C4-C6-S7", "value_degrees": 108.0}
{"angle": "C6-S7-C8", "value_degrees": 95.3}
{"angle": "C6-S7-O9", "value_degrees": 105.4}
{"angle": "C8-S7-O9", "value_degrees": 107.2}

## CC(=O)[C@@H](Br)Cc1ccc(C(F)(F)F)cc1

{"bond": "C1-C2", "length_angstrom": 1.501}
{"bond": "C2=O3", "length_angstrom": 1.209}
{"bond": "C2-C4", "length_angstrom": 1.526}
{"bond": "C4-Br5", "length_angstrom": 1.959}
{"bond": "C4-C6", "length_angstrom": 1.518}
{"bond": "C6-C7", "length_angstrom": 1.508}
{"bond": "C7:C8", "length_angstrom": 1.397}
{"bond": "C8:C9", "length_angstrom": 1.387}
{"bond": "C9:C10", "length_angstrom": 1.392}
{"bond": "C10-C11", "length_angstrom": 1.499}
{"bond": "C11-F12", "length_angstrom": 1.339}
{"bond": "C11-F13", "length_angstrom": 1.335}
{"bond": "C11-F14", "length_angstrom": 1.342}
{"bond": "C10:C15", "length_angstrom": 1.388}
{"bond": "C15:C16", "length_angstrom": 1.390}
{"bond": "C16:C7", "length_angstrom": 1.393}

{"angle": "C1-C2-O3", "value_degrees": 123.2}
{"angle": "C1-C2-C4", "value_degrees": 116.4}
{"angle": "O3-C2-C4", "value_degrees": 120.4}
{"angle": "C2-C4-Br5", "value_degrees": 105.1}
{"angle": "C2-C4-C6", "value_degrees": 113.7}
{"angle": "Br5-C4-C6", "value_degrees": 110.4}
{"angle": "C4-C6-C7", "value_degrees": 110.2}
{"angle": "C6-C7-C8", "value_degrees": 120.0}
{"angle": "C6-C7-C16", "value_degrees": 121.1}
{"angle": "C8-C7-C16", "value_degrees": 118.9}
{"angle": "C7-C8-C9", "value_degrees": 120.8}
{"angle": "C8-C9-C10", "value_degrees": 119.5}
{"angle": "C9-C10-C11", "value_degrees": 119.0}
{"angle": "C9-C10-C15", "value_degrees": 120.4}

## CC(=O)[C@@H](Br)Cc1ccco1

{"bond": "C1-C2", "length_angstrom": 1.502}
{"bond": "C2=O3", "length_angstrom": 1.208}
{"bond": "C2-C4", "length_angstrom": 1.526}
{"bond": "C4-Br5", "length_angstrom": 1.958}
{"bond": "C4-C6", "length_angstrom": 1.518}
{"bond": "C6-C7", "length_angstrom": 1.486}
{"bond": "C7:C8", "length_angstrom": 1.356}
{"bond": "C8:C9", "length_angstrom": 1.433}
{"bond": "C9:C10", "length_angstrom": 1.354}
{"bond": "C10:O11", "length_angstrom": 1.361}
{"bond": "O11:C7", "length_angstrom": 1.367}

{"angle": "C1-C2-O3", "value_degrees": 123.1}
{"angle": "C1-C2-C4", "value_degrees": 116.4}
{"angle": "O3-C2-C4", "value_degrees": 120.5}
{"angle": "C2-C4-Br5", "value_degrees": 105.4}
{"angle": "C2-C4-C6", "value_degrees": 113.2}
{"angle": "Br5-C4-C6", "value_degrees": 110.5}
{"angle": "C4-C6-C7", "value_degrees": 110.2}
{"angle": "C6-C7-C8", "value_degrees": 133.9}
{"angle": "C6-C7-O11", "value_degrees": 116.0}
{"angle": "C8-C7-O11", "value_degrees": 110.1}
{"angle": "C7-C8-C9", "value_degrees": 106.4}
{"angle": "C8-C9-C10", "value_degrees": 106.1}
{"angle": "C9-C10-O11", "value_degrees": 110.6}
{"angle": "C10-O11-C7", "value_degrees": 106.9}